## Geometry, computed (isolated molecules, Å, at the energy minimum)

### N[C@@H]1CCC[C@@H]1OS(=O)(=O)O, C5H11NO4S

22
N[C@@H]1CCC[C@@H]1OS(=O)(=O)O C5H11NO4S
C 1.3052 -0.1323 -0.9811
H 1.1980 2.1769 1.0558
H 2.9015 1.1048 -0.1373
H -0.8737 -0.1313 -2.5653
H 1.2817 0.8375 2.1942
H 1.1396 -1.2051 -0.8823
H 2.6593 -0.4140 0.7010
C -0.0358 0.5803 -0.8431
S -1.8633 -1.3472 1.1641
H 0.0788 1.6232 -1.1617
O -1.9543 -2.2286 2.2590
N -1.1145 -0.0815 -1.5833
O -0.4332 -0.6674 1.2504
H -1.0556 1.2845 0.9830
O -2.8191 -0.3098 0.9602
O -1.7351 -2.1982 -0.1210
H -1.5227 -1.5321 -0.8540
C 2.1436 0.4006 0.1995
H 1.7699 0.0496 -1.9489
C -0.2339 0.6444 0.6718
C 1.1368 1.0928 1.1481
H -1.9734 0.4528 -1.5090

Rotational constants (GHz): 1.809, 0.772, 0.677

### N[C@@H]1CCC[C@H]1OS(=O)(=O)O, C5H11NO4S

22
N[C@@H]1CCC[C@H]1OS(=O)(=O)O C5H11NO4S
H -1.3616 -0.5230 -2.3921
O 0.5285 0.9574 1.4682
H 0.1154 -1.3555 -1.9237
H -0.1939 1.5419 -2.6958
C -0.7422 -0.2345 -0.3140
H -1.4946 0.5463 -0.1762
C -0.4527 -0.4305 -1.8001
H -0.5041 -2.1563 0.3601
H 1.2003 0.5022 -2.8776
H -2.0592 -1.7649 0.0564
H 2.0414 1.5210 -0.8879
C 0.5898 0.3153 0.1858
N -1.1897 -1.4122 0.4352
C 0.4071 0.7885 -2.1914
H 1.3227 -0.4924 0.2423
O -1.0003 -0.3550 2.8546
H -1.2136 -0.8892 2.0197
S 0.4926 0.0383 2.7639
O 1.2713 -1.1224 2.4895
H 0.4877 2.2879 -0.5991
C 0.9693 1.3475 -0.8638
O 0.7858 0.8894 3.8460

Rotational constants (GHz): 2.039, 0.683, 0.583

### C=CCC(=S)C(=O)OC, C6H8O2S

17
C=CCC(=S)C(=O)OC C6H8O2S
H 2.3406 1.7344 -2.3146
H -2.3777 -1.6521 0.4120
C -1.1889 -0.3624 -0.7783
H 0.1505 -0.3016 2.6082
O -0.3526 1.6421 0.1912
S -1.7785 -0.8353 -2.2066
H -1.8284 -0.1660 1.2288
H 1.2645 -1.7722 2.4631
C 0.3977 -1.2311 2.1127
C 1.6272 1.8942 -1.5156
H 1.0966 2.8325 -1.6511
C -0.3403 -1.6905 1.1039
C -0.2363 0.8022 -0.6671
H 2.1217 1.8977 -0.5479
O 0.7122 0.7931 -1.5973
C -1.5415 -0.9710 0.5515
H -0.0668 -2.6141 0.6071

Rotational constants (GHz): 1.458, 1.255, 0.794

### O/C=C/C=C\C=C/c1ccccc1, C12H12O

25
O/C=C/C=C\C=C/c1ccccc1 C12H12O
C -1.0127 1.2944 -1.0119
C 1.4896 -1.5310 1.3443
C -2.0623 3.4719 -1.2261
C 2.7965 -3.5663 1.5922
H -0.5296 2.7322 -2.5297
C 0.8264 -0.5820 0.6469
H 1.5269 -1.4288 2.4229
C -0.0361 0.3209 -1.5180
C -1.8463 1.0290 0.0802
H -3.5815 3.9398 0.2196
H 0.0886 0.3094 -2.5948
H -3.4040 1.7499 1.3607
C -2.8683 3.2043 -0.1241
C -2.7630 1.9764 0.5203
C 2.1600 -2.6915 0.8004
H 3.4059 -4.7421 0.2299
H -2.1464 4.4179 -1.7424
C -1.1514 2.5223 -1.6691
H 1.3753 -1.1882 -1.3592
H 0.3636 0.2199 1.2059
O 3.4550 -4.6804 1.1876
C 0.7292 -0.5249 -0.7975
H 2.8368 -3.4517 2.6661
H -1.7955 0.0646 0.5652
H 2.1432 -2.8661 -0.2693

Rotational constants (GHz): 3.022, 0.256, 0.241